# Conformers of C[C@H](F)CCS, computed (isolated molecules, atoms numbered as in the SMILES, hydrogens last, ±0.1 kcal/mol)

conformer	shape	ΔE (kcal/mol)
1	C1-C2-C4-C5 175°; C2-C4-C5-S6 64°; C4-C5-S6-H15 -78°	0.00
2	C1-C2-C4-C5 -179°; C2-C4-C5-S6 67°; C4-C5-S6-H15 68°	0.10
3	C1-C2-C4-C5 179°; C2-C4-C5-S6 178°; C4-C5-S6-H15 65°	0.47
4	C1-C2-C4-C5 -180°; C2-C4-C5-S6 70°; C4-C5-S6-H15 -174°	1.00
5	C1-C2-C4-C5 179°; C2-C4-C5-S6 178°; C4-C5-S6-H15 177°	1.03

15
C[C@H](F)CCS conformer 1, 0.00 kcal/mol
C 0.75 -1.62 1.09
C 0.13 -0.31 0.70
F -1.14 -0.23 1.28
C -0.02 -0.15 -0.80
C -0.76 1.12 -1.21
S 0.08 2.67 -0.76
H 0.18 -2.45 0.69
H 0.79 -1.71 2.18
H 1.77 -1.68 0.71
H 0.70 0.53 1.11
H -0.57 -1.01 -1.18
H 0.97 -0.16 -1.25
H -0.85 1.16 -2.29
H -1.76 1.14 -0.79
H -0.26 2.68 0.53

15
C[C@H](F)CCS conformer 2, 0.10 kcal/mol
C -0.23 1.59 1.39
C 0.44 0.68 0.39
F 1.13 1.47 -0.53
C -0.54 -0.18 -0.38
C 0.13 -1.12 -1.37
S 1.12 -2.43 -0.60
H -0.98 2.21 0.89
H 0.51 2.24 1.85
H -0.71 1.00 2.17
H 1.18 0.05 0.87
H -1.21 0.49 -0.93
H -1.15 -0.75 0.32
H -0.61 -1.58 -2.03
H 0.83 -0.57 -2.00
H 0.10 -3.09 -0.05

15
C[C@H](F)CCS conformer 3, 0.47 kcal/mol
C 0.51 -2.11 -0.22
C 0.27 -0.70 -0.70
F 1.49 -0.17 -1.15
C -0.27 0.22 0.38
C -0.48 1.64 -0.11
S -1.18 2.73 1.15
H 1.22 -2.10 0.61
H 0.92 -2.72 -1.03
H -0.42 -2.55 0.11
H -0.39 -0.69 -1.57
H 0.43 0.21 1.22
H -1.21 -0.19 0.74
H 0.44 2.06 -0.49
H -1.21 1.65 -0.92
H -0.14 2.70 1.98

15
C[C@H](F)CCS conformer 4, 1.00 kcal/mol
C 1.75 1.31 0.06
C 0.70 0.36 -0.43
F 0.15 0.87 -1.61
C -0.44 0.16 0.55
C -1.51 -0.81 0.06
S -0.83 -2.50 0.05
H 1.30 2.27 0.31
H 2.51 1.47 -0.70
H 2.23 0.91 0.95
H 1.14 -0.60 -0.70
H -0.90 1.13 0.73
H -0.03 -0.19 1.50
H -2.37 -0.78 0.72
H -1.82 -0.53 -0.95
H -1.88 -3.08 -0.54